**Reaction energies, calculated (isolated molecules, 298.15 K, machine-learned potential, ±0.8 kcal/mol)**

| reaction | type | heat of reaction (kcal/mol) | Gibbs energy of reaction (kcal/mol) | log10 K |
| --- | --- | --- | --- | --- |
| CC(=O)Nc1ccc(Cl)o1 + O[N+](=O)[O-] = CC(=O)Nc1cc([N+](=O)[O-])c(Cl)o1 + O | nitration of the aromatic ring with nitric acid | -24.3 | -23.0 | 16.9 |
| CC(=O)Nc1ccc(Cl)o1 + O = CC(=O)O + Nc1ccc(Cl)o1 | hydrolysis of the C(=O)-N bond | 2.0 | 0.5 | -0.3 |
| CC(=O)Nc1ccc(Cl)o1 + ClCl = CC(=O)Nc1oc(Cl)cc1Cl + Cl | chlorination of the aromatic ring | -22.3 | -21.4 | 15.7 |
| CC(=O)Nc1ccc(Cl)o1 + O[N+](=O)[O-] = CC(=O)Nc1oc(Cl)cc1[N+](=O)[O-] + O | nitration of the aromatic ring with nitric acid | -27.1 | -25.5 | 18.7 |
| CN(C)C1CCCCC1C(C)(C)C + ClCl = CN(C)C1CCCC(Cl)C1C(C)(C)C + Cl | chlorination of a saturated carbon | -30.8 | -29.7 | 21.8 |
| CN(C)C1CCCCC1C(C)(C)C + ClCl = CN(CCl)C1CCCCC1C(C)(C)C + Cl | chlorination of a saturated carbon | -35.0 | -34.7 | 25.4 |
| CN(C)C1CCCCC1C(C)(C)C + C = CC + CC(C)C1CCCCC1N(C)C | exchange of groups with methane | 1.4 | -0.8 | 0.6 |
| CN(C)c1cncc([N+](=O)[O-])c1 + 3 [H][H] = CN(C)c1cncc(N)c1 + 2 O | reduction of the nitro group with hydrogen | -109.9 | -106.6 | 78.1 |
| CN(C)c1cncc([N+](=O)[O-])c1 + ClCl = CN(CCl)c1cncc([N+](=O)[O-])c1 + Cl | chlorination of a saturated carbon | -31.7 | -30.8 | 22.5 |
| CN(C)c1cncc([N+](=O)[O-])c1 + ClCl = CN(C)c1cncc([N+](=O)[O-])c1Cl + Cl | chlorination of the aromatic ring | -19.9 | -18.8 | 13.8 |
| CN(C)c1cncc([N+](=O)[O-])c1 + O[N+](=O)[O-] = CN(C)c1cncc([N+](=O)[O-])c1[N+](=O)[O-] + O | nitration of the aromatic ring with nitric acid | -14.6 | -12.8 | 9.4 |
| C[Si](C)(CCN)c1nnc[nH]1 + ClCl = C[Si](CCl)(CCN)c1nnc[nH]1 + Cl | chlorination of a saturated carbon | -25.3 | -24.9 | 18.2 |
| C[Si](C)(CCN)c1nnc[nH]1 + O[N+](=O)[O-] = C[Si](C)(CCN)c1nnc([N+](=O)[O-])[nH]1 + O | nitration of the aromatic ring with nitric acid | -24.0 | -22.6 | 16.5 |
| C[Si](C)(CCN)c1nnc[nH]1 + C = CCN + C[Si](C)(C)c1nnc[nH]1 | exchange of groups with methane | 5.7 | 2.4 | -1.7 |
| C[Si](C)(CCN)c1nnc[nH]1 + C = CC[Si](C)(C)c1nnc[nH]1 + CN | exchange of groups with methane | 10.1 | 6.8 | -5.0 |
| C=CCC(=O)OCCc1ccccc1 + O[N+](=O)[O-] = C=CCC(=O)OCCc1cccc([N+](=O)[O-])c1 + O | nitration of the aromatic ring with nitric acid | -30.9 | -28.6 | 21.0 |
| C=CCC(=O)OCCc1ccccc1 + [H][H] = CCCC(=O)OCCc1ccccc1 | hydrogenation of the C=C bond | -31.3 | -22.3 | 16.3 |
| C=CCC(=O)OCCc1ccccc1 + Br = O=C(CCCBr)OCCc1ccccc1 | addition of hydrogen bromide to the C=C bond | -19.0 | -7.1 | 5.2 |
| C=CCC(=O)OCCc1ccccc1 + C = C=CCC(=O)OCC + Cc1ccccc1 | exchange of groups with methane | 2.8 | -0.7 | 0.5 |
| O=Cc1nc(CO)c[nH]1 + O[N+](=O)[O-] = O=Cc1nc(CO)c([N+](=O)[O-])[nH]1 + O | nitration of the aromatic ring with nitric acid | -25.9 | -23.9 | 17.5 |
| O=Cc1nc(CO)c[nH]1 + O = OCc1c[nH]c(C(O)O)n1 | hydration of the carbonyl group | -3.6 | 7.4 | -5.4 |
| O=Cc1nc(CO)c[nH]1 + OO = O=C(O)c1nc(CO)c[nH]1 + O | oxidation of the C(=O)-H group with hydrogen peroxide | -86.3 | -84.8 | 62.2 |
| O=Cc1nc(CO)c[nH]1 + CO = COC(O)c1nc(CO)c[nH]1 | addition of methanol to the carbonyl group | -8.8 | 3.7 | -2.7 |
| Oc1ccc2nc(C3CC3)[nH]c2c1 + ClCl = Oc1cc2[nH]c(C3CC3)nc2cc1Cl + Cl | chlorination of the aromatic ring | -29.6 | -28.8 | 21.1 |
| Oc1ccc2nc(C3CC3)[nH]c2c1 + O[N+](=O)[O-] = O=[N+]([O-])c1c(O)ccc2nc(C3CC3)[nH]c12 + O | nitration of the aromatic ring with nitric acid | -37.8 | -35.3 | 25.9 |
| Oc1ccc2nc(C3CC3)[nH]c2c1 + [H][H] = CC(C)c1nc2ccc(O)cc2[nH]1 | opening of the three-membered ring with hydrogen | -36.5 | -28.6 | 21.0 |
| Oc1ccc2nc(C3CC3)[nH]c2c1 + [H][H] = CCCc1nc2ccc(O)cc2[nH]1 | opening of the three-membered ring with hydrogen | -35.6 | -27.8 | 20.4 |
| COC(=O)c1ccccc1CO + O[N+](=O)[O-] = COC(=O)c1cccc([N+](=O)[O-])c1CO + O | nitration of the aromatic ring with nitric acid | -23.5 | -22.3 | 16.3 |
| COC(=O)c1ccccc1CO + C = COC=O + Cc1ccccc1CO | exchange of groups with methane | 10.5 | 7.4 | -5.4 |
| COC(=O)c1ccccc1CO + C = CO + COC(=O)c1ccccc1C | exchange of groups with methane | 7.0 | 4.4 | -3.2 |
| COC(=O)c1ccccc1CO = COC(=O)c1ccccc1C=O + [H][H] | loss of hydrogen from the alcohol | 18.9 | 9.6 | -7.0 |
| C=CCCc1cccc(-c2ccccc2)c1 + O[N+](=O)[O-] = C=CCCc1cccc(-c2ccccc2[N+](=O)[O-])c1 + O | nitration of the aromatic ring with nitric acid | -27.3 | -25.4 | 18.6 |
| C=CCCc1cccc(-c2ccccc2)c1 + Cl = ClCCCCc1cccc(-c2ccccc2)c1 | addition of hydrogen chloride to the C=C bond | -15.1 | -3.7 | 2.7 |
| C=CCCc1cccc(-c2ccccc2)c1 + C = C=C + CCCc1cccc(-c2ccccc2)c1 | exchange of groups with methane | 5.0 | 4.0 | -3.0 |
| C=CCCc1cccc(-c2ccccc2)c1 + ClCl = C=CCCc1cc(-c2ccccc2)ccc1Cl + Cl | chlorination of the aromatic ring | -30.3 | -29.7 | 21.7 |
| O=C(O)c1cnc2c(n1)CCCCC2 + ClCl = O=C(O)c1cnc2c(n1)CCCCC2Cl + Cl | chlorination of a saturated carbon | -31.0 | -29.9 | 21.9 |
| O=C(O)c1cnc2c(n1)CCCCC2 + ClCl = O=C(O)c1cnc2c(n1)CC(Cl)CCC2 + Cl | chlorination of a saturated carbon | -33.2 | -32.1 | 23.6 |
| O=C(O)c1cnc2c(n1)CCCCC2 + O[N+](=O)[O-] = O=C(O)c1nc2c(nc1[N+](=O)[O-])CCCCC2 + O | nitration of the aromatic ring with nitric acid | -23.4 | -21.8 | 16.0 |
| CS(=O)(=O)C#[N+][O-] + ClCl = O=S(=O)(C#[N+][O-])CCl + Cl | chlorination of a saturated carbon | -21.3 | -20.8 | 15.3 |